Calculated positions (Å), relaxed molecules. Atoms in the order of the SMILES, hydrogens last

# NCCC(=O)C(=O)CF

Double bonds: C4=O5, C6=O7

N1: at (1.732, 0.244, -0.043)
C2: at (1.195, 0.758, -1.303)
C3: at (-0.287, 1.080, -1.116)
C4: at (-0.937, -0.125, -0.494)
O5: at (-1.387, -1.055, -1.128)
C6: at (-0.982, -0.181, 1.034)
O7: at (-0.917, 0.820, 1.703)
C8: at (-1.141, -1.568, 1.606)
F9: at (-1.164, -1.519, 2.974)
H10: at (1.725, 0.965, 0.669)
H11: at (2.691, -0.055, -0.157)
H12: at (1.289, -0.030, -2.049)
H13: at (1.715, 1.641, -1.683)
H14: at (-0.409, 1.936, -0.454)
H15: at (-0.758, 1.284, -2.074)
H16: at (-2.064, -2.013, 1.238)
H17: at (-0.303, -2.182, 1.276)

# C=C/C=C(/C(=O)C(C)(C)C)S(C)(=O)=O

Double bonds: C1=C2, C3=C4, C5=O6, S11=O13, S11=O14

C1: at (1.265, -0.459, -3.844)
C2: at (1.007, 0.367, -2.822)
C3: at (0.340, -0.133, -1.631)
C4: at (-0.042, 0.532, -0.526)
C5: at (-0.859, -0.113, 0.573)
O6: at (-2.033, 0.182, 0.650)
C7: at (-0.188, -1.077, 1.544)
C8: at (1.121, -0.474, 2.059)
C9: at (0.114, -2.395, 0.817)
C10: at (-1.140, -1.341, 2.705)
S11: at (0.178, 2.275, -0.274)
C12: at (-1.341, 2.952, -0.858)
O13: at (1.240, 2.758, -1.106)
O14: at (0.241, 2.474, 1.145)
H15: at (1.757, -0.107, -4.738)
H16: at (0.990, -1.505, -3.806)
H17: at (1.294, 1.406, -2.859)
H18: at (0.100, -1.191, -1.661)
H19: at (0.948, 0.467, 2.575)
H20: at (1.584, -1.178, 2.751)
H21: at (1.822, -0.289, 1.245)
H22: at (-0.782, -2.809, 0.353)
H23: at (0.884, -2.270, 0.058)
H24: at (0.483, -3.117, 1.544)
H25: at (-1.381, -0.415, 3.225)
H26: at (-2.073, -1.782, 2.360)
H27: at (-0.668, -2.025, 3.410)
H28: at (-1.295, 4.017, -0.639)
H29: at (-2.156, 2.473, -0.323)
H30: at (-1.411, 2.780, -1.928)

# NCc1cc(-c2ccc(F)cc2)[nH]n1

Aromatic bonds: C3:C4, C3:N14, C4:C5, C5:N13, C6:C7, C6:C12, C7:C8, C8:C9, C9:C11, C11:C12, N13:N14

N1: at (1.433, -0.115, -3.979)
C2: at (-0.014, -0.123, -3.762)
C3: at (-0.319, 0.164, -2.329)
C4: at (0.291, -0.387, -1.184)
C5: at (-0.375, 0.178, -0.114)
C6: at (-0.211, 0.006, 1.328)
C7: at (1.030, -0.370, 1.849)
C8: at (1.209, -0.547, 3.212)
C9: at (0.131, -0.333, 4.055)
F10: at (0.299, -0.496, 5.376)
C11: at (-1.111, 0.042, 3.580)
C12: at (-1.277, 0.204, 2.210)
N13: at (-1.308, 0.999, -0.657)
N14: at (-1.283, 1.020, -2.002)
H15: at (1.797, 0.817, -3.826)
H16: at (1.639, -0.357, -4.940)
H17: at (-0.571, 0.595, -4.370)
H18: at (-0.378, -1.120, -4.017)
H19: at (1.087, -1.109, -1.155)
H20: at (1.865, -0.513, 1.177)
H21: at (2.164, -0.835, 3.627)
H22: at (-1.929, 0.185, 4.270)
H23: at (-2.256, 0.461, 1.828)
H24: at (-1.912, 1.637, -0.173)

# COc1ccc(CNC(=O)[C@@H](N)[N+](=O)[O-])cc1

Double bonds: C9=O10, N13=O14
Aromatic bonds: C3:C4, C3:C17, C4:C5, C5:C6, C6:C16, C16:C17

C1: at (-4.887, -0.752, -1.155)
O2: at (-3.747, -0.098, -1.678)
C3: at (-2.537, -0.525, -1.234)
C4: at (-1.429, 0.152, -1.755)
C5: at (-0.153, -0.204, -1.366)
C6: at (0.052, -1.240, -0.445)
C7: at (1.442, -1.584, 0.013)
N8: at (1.989, -0.587, 0.929)
C9: at (2.695, 0.463, 0.467)
O10: at (3.089, 0.601, -0.675)
C11: at (3.005, 1.543, 1.519)
N12: at (4.055, 2.348, 1.072)
N13: at (1.659, 2.302, 1.738)
O14: at (1.548, 3.422, 1.287)
O15: at (0.808, 1.695, 2.375)
C16: at (-1.055, -1.904, 0.061)
C17: at (-2.351, -1.559, -0.325)
H18: at (-4.944, -0.639, -0.071)
H19: at (-4.887, -1.812, -1.411)
H20: at (-5.743, -0.269, -1.614)
H21: at (-1.598, 0.950, -2.464)
H22: at (0.701, 0.322, -1.773)
H23: at (1.446, -2.546, 0.524)
H24: at (2.131, -1.638, -0.827)
H25: at (1.523, -0.455, 1.813)
H26: at (3.176, 1.112, 2.502)
H27: at (4.121, 3.228, 1.557)
H28: at (4.000, 2.484, 0.072)
H29: at (-0.916, -2.710, 0.771)
H30: at (-3.189, -2.099, 0.089)

# COc1ccc(C[C@@H](CC=O)[N+](=O)[O-])cc1

Double bonds: C10=O11, N12=O13
Aromatic bonds: C3:C4, C3:C16, C4:C5, C5:C6, C6:C15, C15:C16

C1: at (0.307, 1.849, -4.268)
O2: at (-0.677, 1.908, -3.252)
C3: at (-0.313, 1.473, -2.018)
C4: at (-1.306, 1.528, -1.038)
C5: at (-1.027, 1.108, 0.251)
C6: at (0.238, 0.626, 0.600)
C7: at (0.517, 0.143, 1.996)
C8: at (0.451, -1.383, 2.148)
C9: at (-0.837, -2.012, 1.667)
C10: at (-2.003, -1.696, 2.560)
O11: at (-1.931, -1.069, 3.590)
N12: at (1.623, -1.975, 1.400)
O13: at (2.733, -1.665, 1.806)
O14: at (1.408, -2.691, 0.436)
C15: at (1.218, 0.586, -0.387)
C16: at (0.954, 1.002, -1.691)
H17: at (-0.169, 2.222, -5.167)
H18: at (0.644, 0.824, -4.431)
H19: at (1.164, 2.478, -4.022)
H20: at (-2.280, 1.909, -1.307)
H21: at (-1.801, 1.164, 1.006)
H22: at (1.504, 0.462, 2.328)
H23: at (-0.215, 0.551, 2.691)
H24: at (0.644, -1.636, 3.189)
H25: at (-0.747, -3.100, 1.621)
H26: at (-1.079, -1.694, 0.651)
H27: at (-2.972, -2.096, 2.215)
H28: at (2.211, 0.231, -0.144)
H29: at (1.742, 0.956, -2.428)

# CS(=O)(=O)C(=O)/C=C/[C@@H](N)O

Double bonds: S2=O3, S2=O4, C5=O6, C7=C8

C1: at (0.350, 3.420, 1.327)
S2: at (-0.354, 1.884, 0.827)
O3: at (-1.062, 2.075, -0.407)
O4: at (-1.026, 1.293, 1.950)
C5: at (1.157, 0.885, 0.463)
O6: at (2.221, 1.431, 0.610)
C7: at (0.970, -0.492, 0.012)
C8: at (-0.229, -1.073, -0.115)
C9: at (-0.432, -2.465, -0.634)
N10: at (-1.169, -2.494, -1.884)
O11: at (0.825, -3.063, -0.814)
H12: at (0.968, 3.263, 2.204)
H13: at (-0.508, 4.047, 1.562)
H14: at (0.925, 3.837, 0.507)
H15: at (1.879, -1.030, -0.217)
H16: at (-1.139, -0.539, 0.129)
H17: at (-1.026, -3.023, 0.098)
H18: at (-2.162, -2.400, -1.729)
H19: at (-0.869, -1.746, -2.496)
H20: at (0.678, -3.814, -1.396)

# CC(=O)N[C@@H](CN)CCF

Double bond: C2=O3

C1: at (-0.423, -1.014, 3.251)
C2: at (0.415, -0.569, 2.078)
O3: at (1.553, -0.149, 2.218)
N4: at (-0.179, -0.667, 0.863)
C5: at (0.459, -0.192, -0.348)
C6: at (-0.161, -0.932, -1.524)
N7: at (-1.611, -0.718, -1.553)
C8: at (0.340, 1.331, -0.445)
C9: at (0.927, 1.917, -1.706)
F10: at (2.245, 1.505, -1.859)
H11: at (0.182, -1.654, 3.887)
H12: at (-1.326, -1.543, 2.952)
H13: at (-0.701, -0.136, 3.831)
H14: at (-1.153, -0.906, 0.789)
H15: at (1.516, -0.448, -0.286)
H16: at (0.347, -0.639, -2.447)
H17: at (0.014, -1.998, -1.383)
H18: at (-1.831, 0.204, -1.907)
H19: at (-2.053, -1.378, -2.178)
H20: at (0.839, 1.758, 0.425)
H21: at (-0.713, 1.623, -0.392)
H22: at (0.388, 1.597, -2.599)
H23: at (0.926, 3.007, -1.670)

# C=NCBr

Double bond: C1=N2

C1: at (0.611, -1.048, -0.585)
N2: at (-0.442, -0.683, 0.022)
C3: at (-0.413, 0.645, 0.571)
Br4: at (-1.694, 1.760, -0.374)
H5: at (1.486, -0.404, -0.700)
H6: at (0.648, -2.042, -1.013)
H7: at (0.552, 1.146, 0.478)
H8: at (-0.749, 0.628, 1.601)